Computed forces (±9 meV/Å), one bond to hydrogen stretched or pressed. Atoms in the order of the SMILES, hydrogens last

molecule	bond	relaxed length (Å)	length (Å)	force on H, away from its neighbour (meV/Å)	energy above the relaxed shape (meV)
C#CN(NC(C)=O)C(=O)O	C6–H15	1.088	0.960	6274	356
C[C@H](CO)O[N+](=O)[O-]	O4–H15	0.960	1.248	-5796	1157